**Enthalpies of homolysis, computed (isolated molecules, 298.15 K, some bonds left out, from a machine-learned potential, ±0.5 kcal/mol)**

**C=CCCN(C)C=Cc1cccs1**

bond: radicals formed | enthalpy of homolysis (kcal/mol)
C-N: C=CCC[N]C=Cc1cccs1 + methyl radical, [CH3] | 61.1
C-N: [CH2]CC=C + C[N]C=Cc1cccs1 | 62.7
C-C: allyl radical, [CH2]C=C + [CH2]N(C)C=Cc1cccs1 | 65.1
C-H: C=C[CH]CN(C)C=Cc1cccs1 + hydrogen atom, [H] | 87.3
C-H: [CH2]N(C=Cc1cccs1)CCC=C + hydrogen atom, [H] | 90.0
C-H: C=CC[CH]N(C)C=Cc1cccs1 + hydrogen atom, [H] | 90.4
C-N: C=CCC[N]C + [CH]=Cc1cccs1 | 96.5
C-C: vinyl radical, [CH]=C + [CH2]CN(C)C=Cc1cccs1 | 100.7
C-H: C=CCCN(C)C=[C]c1cccs1 + hydrogen atom, [H] | 103.4
C-H: C=CCCN(C)[C]=Cc1cccs1 + hydrogen atom, [H] | 105.7
C-H: C=[C]CCN(C)C=Cc1cccs1 + hydrogen atom, [H] | 107.9
C-H: [CH]=CCCN(C)C=Cc1cccs1 + hydrogen atom, [H] | 111.1
C-H: C=CCCN(C)C=Cc1c[c]cs1 + hydrogen atom, [H] | 115.0
C-H: C=CCCN(C)C=Cc1[c]ccs1 + hydrogen atom, [H] | 115.4
C-H: C=CCCN(C)C=Cc1cc[c]s1 + hydrogen atom, [H] | 117.5
C-C: [CH]=CN(C)CCC=C + [c]1cccs1 | 124.4

**CC#CCO[N+](=O)[O-]**

N-O: CC#CC[O] + O=[N+][O-] | 41.2
C-O: [CH2]C#CC + [O][N+](=O)[O-] | 68.4
C-H: CC#C[CH]O[N+](=O)[O-] + hydrogen atom, [H] | 88.6
C-H: [CH2]C#CCO[N+](=O)[O-] + hydrogen atom, [H] | 91.7
C-C: [C]#CC + [CH2]O[N+](=O)[O-] | 121.6
C-C: methyl radical, [CH3] + [C]#CCO[N+](=O)[O-] | 127.4

**C=C(C)CC(=O)C1CCC1**

C-C: [CH2]C(=C)C + O=[C]C1CCC1 | 70.5
C-H: C=C(C)[CH]C(=O)C1CCC1 + hydrogen atom, [H] | 83.0
C-C: C=C(C)C[C]=O + [CH]1CCC1 | 84.7
C-H: [CH2]C(=C)CC(=O)C1CCC1 + hydrogen atom, [H] | 88.7
C-H: C=C(C)CC(=O)[C]1CCC1 + hydrogen atom, [H] | 90.0
C-C: C=[C]C + [CH2]C(=O)C1CCC1 | 92.8
C-C: C=[C]CC(=O)C1CCC1 + methyl radical, [CH3] | 99.9
C-H: C=C(C)CC(=O)C1C[CH]C1 + hydrogen atom, [H] | 100.0
C-H: C=C(C)CC(=O)C1[CH]CC1 + hydrogen atom, [H] | 100.0
C-H: [CH]=C(C)CC(=O)C1CCC1 + hydrogen atom, [H] | 112.2

**COC1CCN(CN)CC1**

C-N: COC1CC[N]CC1 + [CH2]N | 76.7
C-N: [CH2]N1CCC(OC)CC1 + amino radical, [NH2] | 80.4
C-O: methyl radical, [CH3] + NCN1CCC([O])CC1 | 83.7
C-O: methoxy radical, C[O] + NCN1CC[CH]CC1 | 86.6
C-H: COC1C[CH]N(CN)CC1 + hydrogen atom, [H] | 91.8
C-H: COC1CCN([CH]N)CC1 + hydrogen atom, [H] | 92.2
C-H: CO[C]1CCN(CN)CC1 + hydrogen atom, [H] | 95.2
C-H: [CH2]OC1CCN(CN)CC1 + hydrogen atom, [H] | 95.4
N-H: COC1CCN(C[NH])CC1 + hydrogen atom, [H] | 100.4
C-H: COC1[CH]CN(CN)CC1 + hydrogen atom, [H] | 101.2

**CC(=O)NC1COC(=O)C1**

C-C: methyl radical, [CH3] + O=[C]NC1COC(=O)C1 | 89.6
C-H: CC(=O)N[C]1COC(=O)C1 + hydrogen atom, [H] | 94.0
C-N: CC([NH])=O + O=C1C[CH]CO1 | 94.7
C-N: acetyl radical, C[C]=O + [NH]C1COC(=O)C1 | 97.1
C-H: CC(=O)NC1[CH]C(=O)OC1 + hydrogen atom, [H] | 97.3
C-H: [CH2]C(=O)NC1COC(=O)C1 + hydrogen atom, [H] | 98.5
C-H: CC(=O)NC1[CH]OC(=O)C1 + hydrogen atom, [H] | 98.6
N-H: CC(=O)[N]C1COC(=O)C1 + hydrogen atom, [H] | 108.1

**CC(C)(C)COC(=O)C(O)CN**

C-C: CC(C)(C)COC(=O)[CH]O + [CH2]N | 70.7
C-H: CC(C)(C)COC(=O)[C](O)CN + hydrogen atom, [H] | 84.9
C-N: [CH2]C(O)C(=O)OCC(C)(C)C + amino radical, [NH2] | 88.6
C-C: tert-butyl radical, C[C](C)C + [CH2]OC(=O)C(O)CN | 88.6
C-C: methyl radical, [CH3] + C[C](C)COC(=O)C(O)CN | 88.7
C-C: CC(C)(C)CO[C]=O + NC[CH]O | 88.8
C-O: [CH2]C(C)(C)C + NCC(O)C([O])=O | 91.9
C-H: CC(C)(C)COC(=O)C(O)[CH]N + hydrogen atom, [H] | 92.8
C-O: CC(C)(C)COC(=O)[CH]CN + hydroxyl radical, [OH] | 93.3
C-H: CC(C)(C)[CH]OC(=O)C(O)CN + hydrogen atom, [H] | 99.5
C-O: CC(C)(C)C[O] + NCC(O)[C]=O | 101.4
N-H: CC(C)(C)COC(=O)C(O)C[NH] + hydrogen atom, [H] | 101.5
C-H: [CH2]C(C)(C)COC(=O)C(O)CN + hydrogen atom, [H] | 102.9
O-H: CC(C)(C)COC(=O)C([O])CN + hydrogen atom, [H] | 109.9

**CC([SiH3])OO**

O-O: CC([O])[SiH3] + hydroxyl radical, [OH] | 36.6
C-O: C[CH][SiH3] + [O]O | 64.7
O-H: CC([SiH3])O[O] + hydrogen atom, [H] | 85.1
Si-H: CC([SiH2])OO + hydrogen atom, [H] | 92.3
C-H: [CH2]C([SiH3])OO + hydrogen atom, [H] | 99.8

**Cc1ccc(C=CC=Cc2ccc(F)cc2)cc1**

C-H: [CH2]c1ccc(C=CC=Cc2ccc(F)cc2)cc1 + hydrogen atom, [H] | 89.3
C-H: Cc1ccc(C=C[C]=Cc2ccc(F)cc2)cc1 + hydrogen atom, [H] | 97.9
C-H: Cc1ccc(C=[C]C=Cc2ccc(F)cc2)cc1 + hydrogen atom, [H] | 98.2
C-C: methyl radical, [CH3] + Fc1ccc(C=CC=Cc2cc[c]cc2)cc1 | 103.5
C-H: Cc1ccc([C]=CC=Cc2ccc(F)cc2)cc1 + hydrogen atom, [H] | 105.7
C-H: Cc1ccc(C=CC=[C]c2ccc(F)cc2)cc1 + hydrogen atom, [H] | 105.8
C-H: Cc1c[c]c(C=CC=Cc2ccc(F)cc2)cc1 + hydrogen atom, [H] | 111.8
C-H: Cc1ccc(C=CC=Cc2[c]cc(F)cc2)cc1 + hydrogen atom, [H] | 112.2
C-H: Cc1[c]cc(C=CC=Cc2ccc(F)cc2)cc1 + hydrogen atom, [H] | 112.4
C-H: Cc1ccc(C=CC=Cc2c[c]c(F)cc2)cc1 + hydrogen atom, [H] | 114.9
C-C: [CH]=Cc1ccc(C)cc1 + [CH]=Cc1ccc(F)cc1 | 118.3
C-C: Cc1cc[c]cc1 + [CH]=CC=Cc1ccc(F)cc1 | 118.7
C-C: [CH]=CC=Cc1ccc(C)cc1 + Fc1cc[c]cc1 | 119.0
C-F: Cc1ccc(C=CC=Cc2cc[c]cc2)cc1 + fluorine atom, [F] | 126.6